Computed isomers of C9H14OS (gas phase, 298.15 K, machine-learned potential, ±0.009 eV):

| isomer | relative enthalpy (eV) |
| --- | --- |
| C=C[C@H]1COC[C@@H]2SCC[C@@H]12 | 0.275 |
| C=C[C@H]1COC[C@H]2SCC[C@@H]12 | 0.005 |
| C=C[C@H]1COC[C@H]2SCC[C@H]12 | 0.007 |
| C=C[C@H]1COC[C@@H]2SCC[C@H]12 | 0.000 |